Computed geometry and vibrations (isolated molecules, Å, at the energy minimum):

**ClCSSCC1CCC1, C6H11ClS2**

Vibrational wavenumbers, cm⁻¹: 23, 47, 67, 91, 141, 148, 225, 256, 324, 367, 405, 523, 621, 679, 716, 748, 770, 792, 856, 859, 910, 939, 966, 985, 1045, 1099, 1139, 1172, 1201, 1212, 1251, 1257, 1258, 1264, 1271, 1286, 1306, 1385, 1437, 1462, 1483, 1490, 1517, 3034, 3051, 3053, 3067, 3070, 3089, 3114, 3118, 3122, 3135, 3170
Zero-point energy: 4.403 eV
Entropy at 298.15 K (vibrations below 60 cm^-1 counted as 60): 441.8 J/(mol K)
Rotational constants (GHz): 1.704, 0.512, 0.448

20
ClCSSCC1CCC1 C6H11ClS2
C 0.191 -0.659 -0.207
H 1.579 -1.164 -1.820
H -0.895 -0.661 -0.099
H 1.543 -3.402 -0.714
H 0.319 1.397 -0.876
C 0.713 0.750 -0.095
S -1.638 1.641 1.588
C 0.821 -1.761 0.672
C -1.957 3.264 0.899
H 0.309 -2.035 1.592
H 1.860 -1.521 0.902
S 0.388 1.519 1.523
H -2.988 3.510 1.137
C 0.718 -2.717 -0.537
H -1.277 3.991 1.330
H -0.214 -3.281 -0.517
Cl -1.780 3.369 -0.877
H 1.805 0.758 -0.159
C 0.601 -1.479 -1.454
H -0.097 -1.518 -2.287

**CC(=O)c1cccc(NCC(C)C)c1, C12H17NO**

Vibrational wavenumbers, cm⁻¹: 27, 45, 49, 73, 150, 159, 173, 198, 221, 231, 271, 296, 312, 358, 402, 419, 425, 469, 484, 522, 548, 593, 621, 648, 701, 722, 788, 831, 861, 891, 907, 923, 932, 960, 978, 984, 987, 1009, 1046, 1097, 1111, 1122, 1162, 1182, 1191, 1206, 1258, 1280, 1308, 1331, 1349, 1361, 1381, 1392, 1400, 1409, 1424, 1449, 1478, 1487, 1492, 1498, 1505, 1511, 1519, 1527, 1549, 1633, 1654, 1744, 3023, 3025, 3031, 3038, 3047, 3078, 3096, 3101, 3111, 3113, 3119, 3165, 3181, 3185, 3205, 3215, 3616
Zero-point energy: 7.289 eV
Entropy at 298.15 K (vibrations below 60 cm^-1 counted as 60): 501.8 J/(mol K)
Rotational constants (GHz): 1.525, 0.315, 0.286

31
CC(=O)c1cccc(NCC(C)C)c1 C12H17NO
H -3.407 -0.293 -0.389
C 2.469 -0.858 1.165
H -3.545 1.917 1.752
H -2.635 -0.283 1.179
H 3.466 -0.882 1.579
C 2.229 -1.250 -0.154
H 4.762 -2.468 0.359
H 0.785 -1.521 -1.695
H -1.340 1.461 -1.932
C 3.327 -1.722 -1.053
H -1.437 -0.907 -1.419
H 5.393 -2.154 -1.275
C -0.139 -0.780 0.111
C 0.939 -1.207 -0.670
C -2.304 1.507 0.016
H -1.376 1.774 0.528
O 3.097 -2.042 -2.203
N -1.419 -0.813 -0.418
C -3.463 2.214 0.706
H -2.058 3.013 -1.520
H -0.694 -0.040 2.062
H -4.408 1.972 0.214
H 1.575 -0.115 2.965
H 5.054 -0.812 -0.157
C -2.490 -0.007 0.132
C 0.113 -0.381 1.431
C 1.404 -0.425 1.943
C 4.727 -1.795 -0.497
H -3.096 1.667 -1.989
C -2.190 1.934 -1.440
H -3.338 3.296 0.672

**Nc1ccc[nH]1, C4H6N2**

Vibrational wavenumbers, cm⁻¹: 48, 261, 395, 520, 632, 646, 681, 717, 796, 805, 873, 896, 987, 1046, 1106, 1138, 1218, 1280, 1294, 1447, 1468, 1506, 1613, 1668, 3248, 3260, 3278, 3528, 3606, 3684
Zero-point energy: 2.706 eV
Entropy at 298.15 K (vibrations below 60 cm^-1 counted as 60): 314.6 J/(mol K)
Rotational constants (GHz): 8.841, 3.540, 2.562

12
Nc1ccc[nH]1 C4H6N2
H 1.846 -0.401 -1.925
H -0.761 -1.440 1.378
H 1.093 -2.456 -0.334
C -0.240 -0.914 0.597
C -0.397 0.417 0.288
N -1.203 1.458 0.806
C 1.134 -0.420 -1.121
H 0.504 1.611 -1.172
H -2.183 1.219 0.771
C 0.731 -1.443 -0.298
N 0.441 0.701 -0.755
H -0.966 1.667 1.765

**Cc1ccc(/C(Cc2ccc(Cl)cc2)=N/O)cc1, C15H14ClNO**

Vibrational wavenumbers, cm⁻¹: 5, 22, 27, 39, 76, 90, 113, 163, 204, 227, 283, 303, 328, 343, 350, 393, 412, 413, 415, 425, 456, 494, 526, 591, 602, 642, 651, 696, 716, 732, 764, 813, 830, 837, 841, 853, 859, 936, 957, 968, 978, 985, 993, 1009, 1036, 1040, 1064, 1088, 1121, 1124, 1138, 1200, 1202, 1210, 1223, 1245, 1296, 1308, 1319, 1327, 1343, 1357, 1415, 1418, 1436, 1442, 1487, 1495, 1501, 1531, 1558, 1613, 1621, 1646, 1662, 1678, 3040, 3068, 3106, 3119, 3130, 3173, 3173, 3178, 3192, 3202, 3211, 3213, 3213, 3842
Zero-point energy: 6.903 eV
Entropy at 298.15 K (vibrations below 60 cm^-1 counted as 60): 546.8 J/(mol K)
Rotational constants (GHz): 0.564, 0.197, 0.161

32
Cc1ccc(/C(Cc2ccc(Cl)cc2)=N/O)cc1 C15H14ClNO
H 0.989 4.141 -1.385
H -1.326 -2.955 -0.396
C 0.730 0.188 3.908
H -1.294 -4.417 -2.297
H -0.278 0.916 -3.266
C -0.285 1.554 -0.637
H -0.816 2.900 0.910
C -0.162 0.666 2.955
C -0.702 1.825 0.783
C 2.091 0.347 3.694
C 2.566 0.975 2.551
H -0.704 -1.287 -4.280
H -0.900 -0.770 0.619
O 0.557 3.620 -0.705
H 3.630 1.090 2.403
N 0.327 2.408 -1.375
H -1.225 0.538 3.117
H 2.026 1.938 0.717
C 0.287 1.299 1.799
Cl 3.215 -0.250 4.869
H -1.673 1.364 0.956
H 0.378 -0.304 4.803
C 1.661 1.448 1.609
C -1.329 -3.622 -3.038
H -0.604 -3.847 -3.818
C -1.051 -2.286 -2.412
H -2.319 -3.636 -3.495
C -0.749 -1.175 -3.205
C -1.104 -2.110 -1.033
C -0.508 0.066 -2.640
C -0.561 0.239 -1.252
C -0.868 -0.865 -0.457